Computed reaction energies (gas phase, 298.15 K, machine-learned potential, ±1 kcal/mol)

| reaction | heat of reaction (kcal/mol) |
| --- | --- |
| COC1(CC(F)c2nnns2)CCC(C(C)O)CC1 = COC1(CC(F)c2nnns2)CCC(C(C)=O)CC1 + [H][H] | 11.9 |
| CCC1(OC)CCC(C(C)=O)CC1 + FCc1nnns1 = COC1(CC(F)c2nnns2)CCC(C(C)=O)CC1 + C | -9.4 |